Relaxed molecules: calculated positions (bohr); atoms in no particular order

atom,x (bohr),y (bohr),z (bohr)
C1,4.437,-3.694,-3.741
C2,-1.757,3.847,-0.285
C3,-0.904,-1.762,0.408
C4,-4.900,3.440,2.976
H5,0.180,-6.434,-2.463
H6,-3.509,-1.321,3.295
C7,7.007,-2.474,-0.644
H8,0.179,-0.974,-1.137
C9,-2.343,6.389,-0.523
H10,-5.890,2.285,4.341
C11,3.521,-4.532,-1.497
H12,8.409,-1.764,0.640
C13,-2.502,-0.361,1.787
H14,-0.292,3.039,-1.456
O15,-1.679,-5.554,2.661
C16,1.226,-5.954,-0.748
H17,3.589,-4.000,-5.563
H18,-6.937,6.813,3.916
C19,6.720,-2.349,-3.183
H20,7.972,-1.428,-4.493
C21,-3.036,2.329,1.466
C22,-5.488,5.988,2.737
H23,-4.661,9.452,0.795
C24,-4.213,7.469,0.985
H25,-1.336,7.536,-1.881
H26,1.693,-7.709,0.219
O27,5.076,-3.795,0.421
C28,-0.564,-4.482,0.967

Bonds of each atom but hydrogen, with their lengths:
C1: C11 2.565, H17 2.033, C19 2.708
C2: C9 2.620, H14 2.042, C21 2.647
C3: H8 2.045, C13 2.533, C28 2.798
C4: H10 2.044, C21 2.644, C22 2.626
C7: H12 2.029, C19 2.558, O27 2.571
C9: C2 2.620, C24 2.634, H25 2.043
C11: C1 2.565, C16 2.802, O27 2.577
C13: C3 2.533, H6 2.052, C21 2.761
O15: C28 2.294
C16: H5 2.065, C11 2.802, H26 2.057, C28 2.883
C19: C1 2.708, C7 2.558, H20 2.033
C21: C2 2.647, C4 2.644, C13 2.761
C22: C4 2.626, H18 2.042, C24 2.625
C24: C9 2.634, C22 2.625, H23 2.042
O27: C7 2.571, C11 2.577
C28: C3 2.798, O15 2.294, C16 2.883

Double bonds: C3=C13, O15=C28
Aromatic bonds: C1:C11, C1:C19, C2:C9, C2:C21, C4:C21, C4:C22, C7:C19, C7:O27, C9:C24, C11:O27, C22:C24

C3=C13 E: C28 and C21 on opposite sides

SMILES: O=C(/C=C/c1ccccc1)Cc1ccco1

Atoms in the order of the SMILES: O15, C28, C3, C13, C21, C4, C22, C24, C9, C2, C16, C11, C1, C19, C7, O27

atom,x (bohr),y (bohr),z (bohr)
C1,-4.339,-0.521,0.784
H2,-1.427,-0.295,-4.806
H3,-4.380,1.518,1.032
H4,3.663,1.596,4.431
H5,-2.313,-4.816,-1.176
C6,-3.749,-3.830,-2.297
H7,-6.182,-1.295,1.265
C8,6.124,3.621,1.962
H9,5.985,3.938,-0.093
O10,7.149,5.101,3.350
C11,-1.665,0.156,-2.821
C12,1.700,0.822,0.081
H13,-3.379,-4.182,-4.289
O14,0.857,2.802,0.827
C15,4.998,1.177,2.926
H16,6.504,-0.022,3.645
H17,-1.825,2.178,-2.512
O18,0.758,-0.662,-1.696
H19,-2.943,-1.313,2.100
O20,3.828,-0.240,0.954
H21,-5.593,-4.609,-1.828
N22,-3.774,-1.124,-1.834

Bonds of each atom but hydrogen, with their lengths:
C1: H3 2.054, H7 2.056, H19 2.076, N22 2.745
C6: H5 2.071, H13 2.056, H21 2.056, N22 2.745
C8: H9 2.084, O10 2.273, C15 2.858
O10: C8 2.273
C11: H2 2.049, H17 2.052, O18 2.794, N22 2.657
C12: O14 2.278, O18 2.499, O20 2.533
O14: C12 2.278
C15: H4 2.055, C8 2.858, H16 2.055, O20 2.695
O18: C11 2.794, C12 2.499
O20: C12 2.533, C15 2.695
N22: C1 2.745, C6 2.745, C11 2.657

Double bonds: C8=O10, C12=O14

SMILES: CN(C)COC(=O)OCC=O

Atoms in the order of the SMILES: C6, N22, C1, C11, O18, C12, O14, O20, C15, C8, O10

atom,x (bohr),y (bohr),z (bohr)
H1,4.349,1.345,-5.287
C2,-3.404,-0.479,2.630
H3,5.961,-0.435,-0.999
H4,6.025,2.684,0.156
Si5,0.449,-1.188,-2.062
O6,-2.454,1.479,1.927
H7,-5.628,-2.016,5.673
H8,-1.986,-4.123,3.573
H9,1.581,3.201,-5.367
O10,-0.027,-2.816,0.559
H11,4.326,0.327,1.802
H12,-2.022,-0.571,-3.221
C13,2.480,1.657,-1.634
H14,1.818,-2.938,-3.765
H15,4.367,4.416,-4.009
C16,-5.760,-0.565,4.221
H17,-3.746,-4.004,0.761
H18,1.366,3.066,-0.624
H19,-7.366,-1.033,3.015
C20,4.828,1.019,-0.070
C21,3.226,2.710,-4.224
H22,-6.083,1.272,5.076
C23,-2.298,-3.007,1.865

Bonds of each atom but hydrogen, with their lengths:
C2: O6 2.287, C16 2.844, C23 2.863
Si5: O10 3.122, H12 2.798, C13 3.522, H14 2.799
O6: C2 2.287
O10: Si5 3.122, C23 2.627
C13: Si5 3.522, H18 2.061, C20 2.892, C21 2.894
C16: C2 2.844, H7 2.057, H19 2.062, H22 2.052
C20: H3 2.064, H4 2.063, H11 2.058, C13 2.892
C21: H1 2.063, H9 2.062, C13 2.894, H15 2.064
C23: C2 2.863, H8 2.064, O10 2.627, H17 2.076

Double bond: C2=O6

SMILES: CC(=O)CO[SiH2]C(C)C

Atoms in the order of the SMILES: C16, C2, O6, C23, O10, Si5, C13, C21, C20